Reaction energies, calculated (gas phase, 298.15 K, from a machine-learned potential, ±0.7 kcal/mol)

{"reaction": "CCC1CCCCO1 + chlorine, ClCl -> CC(Cl)C1CCCCO1 + hydrogen chloride, Cl", "delta_h_kcal_per_mol": -31.0, "gibbs_energy_of_reaction_kcal_per_mol": -30.3, "log10_k": 22.2}
{"reaction": "CCC1CCCCO1 + methane, C -> ethane, CC + CC1CCCCO1", "delta_h_kcal_per_mol": 2.6, "gibbs_energy_of_reaction_kcal_per_mol": 1.8, "log10_k": -1.4}
{"reaction": "CCC1CCCCO1 + chlorine, ClCl -> CCC1(Cl)CCCCO1 + hydrogen chloride, Cl", "delta_h_kcal_per_mol": -35.7, "gibbs_energy_of_reaction_kcal_per_mol": -34.7, "log10_k": 25.4}
{"reaction": "CN(C)C1CCCC(Br)O1 -> CN(C)C1CCC=CO1 + hydrogen bromide, Br", "delta_h_kcal_per_mol": 17.1, "gibbs_energy_of_reaction_kcal_per_mol": 6.1, "log10_k": -4.5}
{"reaction": "CN(C)C1CCCC(Br)O1 + chlorine, ClCl -> CN(C)C1OC(Br)CCC1Cl + hydrogen chloride, Cl", "delta_h_kcal_per_mol": -29.3, "gibbs_energy_of_reaction_kcal_per_mol": -28.8, "log10_k": 21.1}
{"reaction": "CN(C)C1CCCC(Br)O1 + ammonia, N -> CN(C)C1CCCC(N)O1 + hydrogen bromide, Br", "delta_h_kcal_per_mol": 1.6, "gibbs_energy_of_reaction_kcal_per_mol": 2.2, "log10_k": -1.6}
{"reaction": "CN(C)C1CCCC(Br)O1 + chlorine, ClCl -> CN(C)C1(Cl)CCCC(Br)O1 + hydrogen chloride, Cl", "delta_h_kcal_per_mol": -32.5, "gibbs_energy_of_reaction_kcal_per_mol": -31.8, "log10_k": 23.3}
{"reaction": "CN(C)C1CCCC(Br)O1 + hydrogen chloride, Cl -> CN(C)C1CCCC(Cl)O1 + hydrogen bromide, Br", "delta_h_kcal_per_mol": 1.9, "gibbs_energy_of_reaction_kcal_per_mol": 1.9, "log10_k": -1.4}
{"reaction": "CN(C)C1CCCC(C(C)(C)C)O1 + methane, C -> ethane, CC + CC(C)C1CCCC(N(C)C)O1", "delta_h_kcal_per_mol": 4.6, "gibbs_energy_of_reaction_kcal_per_mol": 3.2, "log10_k": -2.3}
{"reaction": "CN(C)C1CCCC(C(C)(C)C)O1 + chlorine, ClCl -> CN(C)C1OC(C(C)(C)C)CCC1Cl + hydrogen chloride, Cl", "delta_h_kcal_per_mol": -30.5, "gibbs_energy_of_reaction_kcal_per_mol": -30.0, "log10_k": 22.0}
{"reaction": "CN(C)C1CCCC(C2CC2)O1 + hydrogen, [H][H] -> CCCC1CCCC(N(C)C)O1", "delta_h_kcal_per_mol": -35.8, "gibbs_energy_of_reaction_kcal_per_mol": -28.4, "log10_k": 20.8}
{"reaction": "CN(C)C1CCCC(C2CC2)O1 + chlorine, ClCl -> CN(C)C1OC(C2CC2)CCC1Cl + hydrogen chloride, Cl", "delta_h_kcal_per_mol": -30.4, "gibbs_energy_of_reaction_kcal_per_mol": -30.1, "log10_k": 22.1}
{"reaction": "CN(C)C1CCCC(C2CC2)O1 + chlorine, ClCl -> CN(C)C1CCCC(C2CC2Cl)O1 + hydrogen chloride, Cl", "delta_h_kcal_per_mol": -29.1, "gibbs_energy_of_reaction_kcal_per_mol": -28.5, "log10_k": 20.9}
{"reaction": "CN(C)C1CCCC(C2CC2)O1 + hydrogen, [H][H] -> CC(C)C1CCCC(N(C)C)O1", "delta_h_kcal_per_mol": -37.5, "gibbs_energy_of_reaction_kcal_per_mol": -29.7, "log10_k": 21.7}
{"reaction": "CN(C)C1CCCC(CO)O1 -> C=C1CCCC(N(C)C)O1 + water, O", "delta_h_kcal_per_mol": 8.2, "gibbs_energy_of_reaction_kcal_per_mol": -3.2, "log10_k": 2.3}
{"reaction": "CN(C)C1CCCC(CO)O1 -> CN(C)C1CCCC(C=O)O1 + hydrogen, [H][H]", "delta_h_kcal_per_mol": 20.6, "gibbs_energy_of_reaction_kcal_per_mol": 11.3, "log10_k": -8.3}
{"reaction": "CN(C)C1CCCC(CO)O1 + methane, C -> CC1CCCC(N(C)C)O1 + methanol, CO", "delta_h_kcal_per_mol": 6.8, "gibbs_energy_of_reaction_kcal_per_mol": 4.7, "log10_k": -3.4}
{"reaction": "CN(C)C1CCCC(CO)O1 + chlorine, ClCl -> CN(C)C1CC(Cl)CC(CO)O1 + hydrogen chloride, Cl", "delta_h_kcal_per_mol": -31.1, "gibbs_energy_of_reaction_kcal_per_mol": -30.4, "log10_k": 22.3}
{"reaction": "CN(C)C1CCCC(CO)O1 + chlorine, ClCl -> CN(C)C1OC(CO)CCC1Cl + hydrogen chloride, Cl", "delta_h_kcal_per_mol": -27.5, "gibbs_energy_of_reaction_kcal_per_mol": -27.4, "log10_k": 20.1}
{"reaction": "CN(C)C1CCCC(Cc2ccccc2)O1 + chlorine, ClCl -> CN(C)C1CCCC(Cc2ccc(Cl)cc2)O1 + hydrogen chloride, Cl", "delta_h_kcal_per_mol": -30.1, "gibbs_energy_of_reaction_kcal_per_mol": -29.3, "log10_k": 21.5}
{"reaction": "CN(C)C1CCCC(Cc2ccccc2)O1 + nitric acid, O[N+](=O)[O-] -> CN(C)C1CCCC(Cc2ccccc2[N+](=O)[O-])O1 + water, O", "delta_h_kcal_per_mol": -29.9, "gibbs_energy_of_reaction_kcal_per_mol": -27.8, "log10_k": 20.4}
{"reaction": "CN(C)C1CCCC(Cc2ccccc2)O1 + chlorine, ClCl -> CN(C)C1CCCC(Cl)(Cc2ccccc2)O1 + hydrogen chloride, Cl", "delta_h_kcal_per_mol": -36.2, "gibbs_energy_of_reaction_kcal_per_mol": -35.2, "log10_k": 25.8}
{"reaction": "CN(C)C1CCCC(Cc2ccccc2)O1 + chlorine, ClCl -> CN(C)C1CCCC(C(Cl)c2ccccc2)O1 + hydrogen chloride, Cl", "delta_h_kcal_per_mol": -28.9, "gibbs_energy_of_reaction_kcal_per_mol": -28.1, "log10_k": 20.6}
{"reaction": "CN(C)C1CCCC(Cc2ccccc2)O1 + chlorine, ClCl -> CN(C)C1CCCC(Cc2ccccc2Cl)O1 + hydrogen chloride, Cl", "delta_h_kcal_per_mol": -28.7, "gibbs_energy_of_reaction_kcal_per_mol": -27.4, "log10_k": 20.1}
{"reaction": "CN(C)C1CCCC(Cc2ccccc2)O1 + nitric acid, O[N+](=O)[O-] -> CN(C)C1CCCC(Cc2cccc([N+](=O)[O-])c2)O1 + water, O", "delta_h_kcal_per_mol": -28.1, "gibbs_energy_of_reaction_kcal_per_mol": -26.2, "log10_k": 19.2}
{"reaction": "CN(C)C1CCCC(Cc2ccccc2)O1 + methane, C -> CC1CCCC(N(C)C)O1 + toluene, Cc1ccccc1", "delta_h_kcal_per_mol": 3.1, "gibbs_energy_of_reaction_kcal_per_mol": -0.1, "log10_k": 0.1}